**Electron affinities of radicals (computed, isolated molecules, 298.15 K, ±1.9 kJ/mol)**

radical	anion	electron affinity (kJ/mol)
Cc1cccc(C[O])c1	Cc1cccc(C[O-])c1	205
Cc1cccc([NH])c1	Cc1cccc([NH-])c1	153
Cc1cccc([O])c1	Cc1cccc([O-])c1	214
Cc1cccc([S])c1	Cc1cccc([S-])c1	224
Fc1cccc([S])c1	Fc1cccc([S-])c1	249
[NH]Cc1cccc(F)c1	[NH-]Cc1cccc(F)c1	115
[NH]Cc1cccc(N)c1	[NH-]Cc1cccc(N)c1	96
[NH]c1cccc(CN)c1	[NH-]c1cccc(CN)c1	167
[NH]Cc1cccc(O)c1	[NH-]Cc1cccc(O)c1	110
NCc1cccc([O])c1	NCc1cccc([O-])c1	227
[NH]c1cccc(F)c1	[NH-]c1cccc(F)c1	182
[NH]c1cccc(O)c1	[NH-]c1cccc(O)c1	165
Nc1cccc([O])c1	Nc1cccc([O-])c1	211
[NH]c1cccc(S)c1	[NH-]c1cccc(S)c1	180
Nc1cccc([S])c1	Nc1cccc([S-])c1	221